## Bonds broken and formed, calculated (isolated molecules, 298.15 K, bond dissociation enthalpies in kcal/mol, ±0.5 kcal/mol)

FC(F)(F)n1ncnn1 + ammonia, N → NF + FC(F)n1ncnn1; broken F-C in FC(F)(F)n1ncnn1 126.0, N-H in ammonia, N 107.2; formed F-N in NF 69.7, C-H in FC(F)n1ncnn1 106.9; ΔH 233.2 - 176.6 = 56.6 kcal/mol